## Electron affinities of radicals, calculated (gas phase, 298.15 K, from a machine-learned potential, ±0.5 kcal/mol)

| radical | anion | electron affinity (kcal/mol) |
| --- | --- | --- |
| COC(CCF)=NC[CH]C(=O)O | COC(CCF)=NC[CH-]C(=O)O | 44.7 |
| COC(C[CH]C#N)=NCO | COC(C[CH-]C#N)=NCO | 47.3 |
| COC(C[CH]C#N)=NCc1ccc(C#N)cc1 | COC(C[CH-]C#N)=NCc1ccc(C#N)cc1 | 49.6 |
| COC(C[CH]C(=O)O)=NCF | COC(C[CH-]C(=O)O)=NCF | 53.0 |
| COC(CC1CC1)=NC[O] | COC(CC1CC1)=NC[O-] | 53.9 |
| COC(CC[O])=NCOC(F)(F)F | COC(CC[O-])=NCOC(F)(F)F | 60.3 |
| COC(CCC#N)=NC[O] | COC(CCC#N)=NC[O-] | 62.2 |
| COC(CCF)=NCCC([O])=O | COC(CCF)=NCCC(=O)[O-] | 82.7 |
| COC(CCC([O])=O)=NCF | COC(CCC(=O)[O-])=NCF | 87.1 |